**Tautomers, calculated (gas phase, 298.15 K, ±2 kJ/mol)**

tautomer A                  tautomer B                     ΔH (A to B) (kJ/mol)  ΔG (A to B) (kJ/mol)
CC(=O)OCC=Cc1cccc(C2CC2)c1  C=C(O)OCC=Cc1cccc(C2CC2)c1     107.8                 109.0
ON=CC1(Cl)CCCCSCC1          O=NCC1(Cl)CCCCSCC1             71.9                  69.7
NC(=O)N1CCCCC1              N=C(O)N1CCCCC1                 62.8                  63.0
COC1CC(NC(C)=O)OC1=O        COC1=C(O)OC(N=C(C)O)C1         160.1                 160.9
COC1CC(NC(C)=O)OC1=O        C=C(O)NC1CC(OC)C(=O)O1         106.4                 110.1
COC1CC(NC(C)=O)OC1=O        C=C(O)NC1CC(OC)=C(O)O1         212.6                 212.9
COC1CC(NC(C)=O)OC1=O        COC1=C(O)OC(NC(C)=O)C1         119.1                 115.0
O=C(O)c1cc(O)nc(C(=O)O)n1   O=C(O)c1cc(=O)nc(C(=O)O)[nH]1  2.7                   1.5
O=C(O)c1cc(O)nc(C(=O)O)n1   O=C1CC(C(=O)O)=NC(C(=O)O)=N1   112.6                 108.7
O=C(O)c1cc(O)nc(C(=O)O)n1   O=C(O)c1cc(=O)[nH]c(C(=O)O)n1  -13.1                 -13.8
CCc1cc([N+](=O)[O-])ccn1    CC=C1C=C([N+](=O)[O-])C=CN1    77.6                  75.8